Binding of pairs of molecules, computed (gas phase, best geometry found, against the relaxed molecules far apart, ±0.4 kJ/mol)

pair: interaction energy (kJ/mol); closest contact
CC1C=C1 with chloroform, ClC(Cl)Cl: -15; H···H 2.35 Å
O=C1OC[C@@H]1S with water, O: -34; O···H 1.96 Å